**Conformers, calculated (gas phase, atoms numbered as in the SMILES, hydrogens last, from a machine-learned potential, ±0.4 kJ/mol)**

CCO[C@@H](c1nncs1)[C@@](N)(Cc1cccnc1)NN:

conformer: shape | relative energy (kJ/mol)
1: C1-C2-O3-C4 175°; C2-O3-C4-C5 67°; O3-C4-C5-N6 59°; O3-C4-C10-N11 -57°; C4-C10-N11-H28 -42°; hydrogen bond N11-H···N6 2.26 Å | 0.00
2: C1-C2-O3-C4 177°; C2-O3-C4-C5 73°; O3-C4-C5-N6 63°; O3-C4-C10-N11 -44°; C4-C10-N11-H28 -52° | 1.65
3: C1-C2-O3-C4 -76°; C2-O3-C4-C5 87°; O3-C4-C5-N6 -145°; O3-C4-C10-N11 -54°; C4-C10-N11-H28 -76° | 4.56
4: C1-C2-O3-C4 -76°; C2-O3-C4-C5 122°; O3-C4-C5-N6 172°; O3-C4-C10-N11 167°; C4-C10-N11-H28 -55°; hydrogen bond N20-H···N11 2.23 Å | 6.06
5: C1-C2-O3-C4 -89°; C2-O3-C4-C5 75°; O3-C4-C5-N6 54°; O3-C4-C10-N11 -61°; C4-C10-N11-H28 -48°; hydrogen bond N11-H···N6 2.25 Å; hydrogen bond N20-H···N11 2.22 Å | 7.41

CCO[C@@H](c1nncs1)[C@](N)(Cc1cccnc1)NN:

1: C1-C2-O3-C4 -180°; C2-O3-C4-C5 80°; O3-C4-C5-N6 -145°; O3-C4-C10-N11 -45°; C4-C10-N11-H28 50° | 0.00
2: C1-C2-O3-C4 -180°; C2-O3-C4-C5 70°; O3-C4-C5-N6 -112°; O3-C4-C10-N11 -58°; C4-C10-N11-H28 -175° | 0.61
3: C1-C2-O3-C4 178°; C2-O3-C4-C5 84°; O3-C4-C5-N6 89°; O3-C4-C10-N11 -53°; C4-C10-N11-H28 -70° | 0.96
4: C1-C2-O3-C4 175°; C2-O3-C4-C5 65°; O3-C4-C5-N6 59°; O3-C4-C10-N11 -53°; C4-C10-N11-H28 -65°; hydrogen bond N19-H···O3 2.25 Å; hydrogen bond N20-H···N11 2.20 Å | 4.66
5: C1-C2-O3-C4 -171°; C2-O3-C4-C5 137°; O3-C4-C5-N6 98°; O3-C4-C10-N11 -49°; C4-C10-N11-H28 -67° | 16.15

CCO[C@@H](c1nnns1)[C@H](Br)Cn1c(CN)nnc1[N+](=O)[O-]:

1: C1-C2-O3-C4 180°; C2-O3-C4-C5 116°; O3-C4-C5-N6 170°; O3-C4-C10-Br11 82°; C4-C10-C12-N13 -51° | 0.00
2: C1-C2-O3-C4 177°; C2-O3-C4-C5 126°; O3-C4-C5-N6 170°; O3-C4-C10-Br11 70°; C4-C10-C12-N13 -167° | 3.87
3: C1-C2-O3-C4 178°; C2-O3-C4-C5 69°; O3-C4-C5-N6 -116°; O3-C4-C10-Br11 179°; C4-C10-C12-N13 -175° | 13.95
4: C1-C2-O3-C4 65°; C2-O3-C4-C5 61°; O3-C4-C5-N6 -121°; O3-C4-C10-Br11 -169°; C4-C10-C12-N13 -51° | 16.82
5: C1-C2-O3-C4 176°; C2-O3-C4-C5 63°; O3-C4-C5-N6 57°; O3-C4-C10-Br11 -180°; C4-C10-C12-N13 -66° | 19.32

CCO[C@@]1(B(O)O)C[C@@H](CBr)C[C@H](C(F)(F)F)C1:

1: C1-C2-O3-C4 170°; C2-O3-C4-B5 -71°; O3-C4-B5-O6 156°; C4-B5-O6-H24 176°; C4-B5-O7-H25 4° | 0.00
2: C1-C2-O3-C4 -165°; C2-O3-C4-B5 64°; O3-C4-B5-O6 26°; C4-B5-O6-H24 176°; C4-B5-O7-H25 -175°; O3 on C4 axial; B5 on C4 equatorial; C10 on C9 axial; C14 on C13 equatorial | 3.75
3: C1-C2-O3-C4 -168°; C2-O3-C4-B5 68°; O3-C4-B5-O6 30°; C4-B5-O6-H24 -4°; C4-B5-O7-H25 6° | 11.18
4: C1-C2-O3-C4 177°; C2-O3-C4-B5 -64°; O3-C4-B5-O6 153°; C4-B5-O6-H24 174°; C4-B5-O7-H25 -176° | 21.84

CCO[C@@]1(B(O)O)C[C@H](CBr)C[C@@H](C(F)(F)F)C1:

1: C1-C2-O3-C4 -170°; C2-O3-C4-B5 69°; O3-C4-B5-O6 -144°; C4-B5-O6-H24 179°; C4-B5-O7-H25 -5°; O3 on C4 equatorial; B5 on C4 axial; C10 on C9 axial; C14 on C13 equatorial | 0.00
2: C1-C2-O3-C4 166°; C2-O3-C4-B5 167°; O3-C4-B5-O6 17°; C4-B5-O6-H24 -4°; C4-B5-O7-H25 179°; O3 on C4 equatorial; B5 on C4 axial; C10 on C9 axial; C14 on C13 equatorial; hydrogen bond O6-H···O3 2.01 Å | 3.68
3: C1-C2-O3-C4 -162°; C2-O3-C4-B5 -171°; O3-C4-B5-O6 20°; C4-B5-O6-H24 -6°; C4-B5-O7-H25 177°; O3 on C4 equatorial; B5 on C4 axial; C10 on C9 axial; C14 on C13 equatorial; hydrogen bond O6-H···O3 2.01 Å | 6.18
4: C1-C2-O3-C4 -177°; C2-O3-C4-B5 -53°; O3-C4-B5-O6 -77°; C4-B5-O6-H24 176°; C4-B5-O7-H25 5°; O3 on C4 equatorial; B5 on C4 axial; C10 on C9 axial; C14 on C13 equatorial | 10.68
5: C1-C2-O3-C4 -177°; C2-O3-C4-B5 59°; O3-C4-B5-O6 47°; C4-B5-O6-H24 177°; C4-B5-O7-H25 7° | 27.51

CCO[C@@]1(Br)CC[C@@H](S(=O)(=O)c2ncccc2OC)N1:

1: C1-C2-O3-C4 176°; C2-O3-C4-Br5 -69°; C7-C8-S9-O10 171°; C8-S9-C12-N13 0°; C16-C17-O18-C19 0° | 0.00
2: C1-C2-O3-C4 177°; C2-O3-C4-Br5 -69°; C7-C8-S9-O10 -91°; C8-S9-C12-N13 -134°; C16-C17-O18-C19 -8° | 4.99
3: C1-C2-O3-C4 -74°; C2-O3-C4-Br5 94°; C7-C8-S9-O10 -70°; C8-S9-C12-N13 6°; C16-C17-O18-C19 0° | 5.15
4: C1-C2-O3-C4 176°; C2-O3-C4-Br5 -69°; C7-C8-S9-O10 172°; C8-S9-C12-N13 -6°; C16-C17-O18-C19 77° | 6.84
5: C1-C2-O3-C4 179°; C2-O3-C4-Br5 -69°; C7-C8-S9-O10 47°; C8-S9-C12-N13 -121°; C16-C17-O18-C19 -78° | 7.56